**Conformers, calculated (isolated molecules, atoms numbered as in the SMILES, hydrogens last, machine-learned potential, ±0.1 kcal/mol)**

CC(C)(C)ON[C@@H]1C[C@H](N)[C@@H]1Oc1cc(C(F)F)cnn1

conformer: shape, relative energy (kcal/mol)
- 1: C1-C2-O5-N6 -178°; C2-O5-N6-C7 -140°; O5-N6-C7-C8 54°; C8-C9-N10-H36 -64°; C9-C11-O12-C13 -173°, 0.00
- 2: C1-C2-O5-N6 -61°; C2-O5-N6-C7 127°; O5-N6-C7-C8 172°; C8-C9-N10-H36 63°; C9-C11-O12-C13 84°, 0.83
- 3: C1-C2-O5-N6 66°; C2-O5-N6-C7 -157°; O5-N6-C7-C8 -171°; C8-C9-N10-H36 -58°; C9-C11-O12-C13 69°, 2.11
- 4: C1-C2-O5-N6 -62°; C2-O5-N6-C7 -128°; O5-N6-C7-C8 -59°; C8-C9-N10-H36 177°; C9-C11-O12-C13 82°, 2.42
- 5: C1-C2-O5-N6 62°; C2-O5-N6-C7 127°; O5-N6-C7-C8 170°; C8-C9-N10-H36 81°; C9-C11-O12-C13 101°, 2.86

CC(C)(C)ON[C@@H]1C[C@H](N)[C@H]1Oc1cc(C(F)F)cnn1

- 1: C1-C2-O5-N6 -61°; C2-O5-N6-C7 -141°; O5-N6-C7-C8 63°; C8-C9-N10-H36 -47°; C9-C11-O12-C13 -74°, 0.00
- 2: C1-C2-O5-N6 -60°; C2-O5-N6-C7 -140°; O5-N6-C7-C8 58°; C8-C9-N10-H36 -178°; C9-C11-O12-C13 174°; hydrogen bond N6-H···N21 2.28 Å, 0.49
- 3: C1-C2-O5-N6 178°; C2-O5-N6-C7 -134°; O5-N6-C7-C8 -169°; C8-C9-N10-H36 83°; C9-C11-O12-C13 -75°; hydrogen bond N10-H···N21 2.28 Å, 0.66
- 4: C1-C2-O5-N6 61°; C2-O5-N6-C7 136°; O5-N6-C7-C8 -89°; C8-C9-N10-H36 178°; C9-C11-O12-C13 177°; hydrogen bond N6-H···N21 2.23 Å, 0.77
- 5: C1-C2-O5-N6 -180°; C2-O5-N6-C7 139°; O5-N6-C7-C8 -85°; C8-C9-N10-H36 178°; C9-C11-O12-C13 177°; hydrogen bond N6-H···N21 2.25 Å, 0.78